Enthalpies of isomers (calculated, gas phase, 298.15 K)

C8H14N2O (±0.2 kcal/mol):

isomer	ΔH relative to the lowest isomer listed (kcal/mol)
CC(=O)N[C@]12CCC[C@H]1NC2	0.0
CC(=O)N[C@]12CCC[C@@H]1NC2	27.1

C9H18BNO4 (±0.2 kcal/mol):

isomer	ΔH relative to the lowest isomer listed (kcal/mol)
CO[C@H]1C[C@H]2C[C@@H](B(O)O)[C@@H](C)[C@@]2(O)N1	0.0
CO[C@H]1C[C@H]2C[C@@H](B(O)O)[C@H](C)[C@@]2(O)N1	4.7

C7H8N2O4 (±0.6 kcal/mol):

isomer	ΔH relative to the lowest isomer listed (kcal/mol)
CC(=O)Nc1coc(OC(C)=O)n1	0.0
COC(=O)c1nncc(O)c1OC	45.5

C16H24N6O2 (±0.3 kcal/mol):

isomer	ΔH relative to the lowest isomer listed (kcal/mol)
CCO[C@H](C(C)C)[C@@H](C)c1ccccc1NC(=O)Nc1nn[nH]n1	0.0
CCO[C@H](C(C)C)[C@H](C)c1ccccc1NC(=O)Nc1nn[nH]n1	3.8

C8H5F2NO2 (±0.6 kcal/mol):

isomer	ΔH relative to the lowest isomer listed (kcal/mol)
O=C(C(=O)C(F)F)c1ccncc1	0.0
FC(F)c1cc(-c2ccco2)no1	28.4

C7H12O4 (±0.2 kcal/mol):

isomer	ΔH relative to the lowest isomer listed (kcal/mol)
O=C(O)C/C=C(\O)CCCO	0.0
O=C(O)C/C=C(/O)CCCO	2.8

C7H14O3S (±0.5 kcal/mol):

isomer	ΔH relative to the lowest isomer listed (kcal/mol)
CSCOC(=O)[C@H](O)C(C)C	0.0
CO[C@H]1CCC[C@@H]1S(C)(=O)=O	17.6
C=C(C)C[C@](O)(OC)[S@](C)=O	37.3

C9H9F3N2O (±0.2 kcal/mol):

isomer	ΔH relative to the lowest isomer listed (kcal/mol)
C/N=C(\Cc1ccncc1)OC(F)(F)F	0.0
C/N=C(/Cc1ccncc1)OC(F)(F)F	0.3